Calculated electron affinities of radicals (gas phase, 298.15 K, from a machine-learned potential, ±0.6 kcal/mol)

radical: anion, electron affinity (kcal/mol)
CC(=O)CCC(=O)C[C](O)S(C)(=O)=O: CC(=O)CCC(=O)C[C-](O)S(C)(=O)=O, 44.3
[CH2]S(=O)(=O)C(O)CC(=O)CCC(C)=O: [CH2-]S(=O)(=O)C(O)CC(=O)CCC(C)=O, 61.4
[CH2]C(=O)CCC(=O)CC(O)S(C)(=O)=O: [CH2-]C(=O)CCC(=O)CC(O)S(C)(=O)=O, 64.3
CC(=O)C[CH]C(=O)CC(O)S(C)(=O)=O: CC(=O)C[CH-]C(=O)CC(O)S(C)(=O)=O, 66.8
CC(=O)CCC(=O)[CH]C(O)S(C)(=O)=O: CC(=O)CCC(=O)[CH-]C(O)S(C)(=O)=O, 69.2
CC(=O)[CH]CC(=O)CC(O)S(C)(=O)=O: CC(=O)[CH-]CC(=O)CC(O)S(C)(=O)=O, 70.6
CC(=O)CCC(=O)CC([O])S(C)(=O)=O: CC(=O)CCC(=O)CC([O-])S(C)(=O)=O, 82.7